Tautomeric equilibria, computed (gas phase, 298.15 K, ±0.5 kcal/mol)

tautomer A	tautomer B	ΔH (A to B) (kcal/mol)	ΔG (A to B) (kcal/mol)
C#CCCCCCNC(C)=O	C#CCCCCCNC(=C)O	25.1	25.7
C#CCCCCCNC(C)=O	C#CCCCCCN=C(C)O	14.2	14.6
C#CCCCCC[N+](=O)[O-]	C#CCCCCC=[N+]([O-])O	11.7	11.5
C=CCCCCCC(N)=O	C=CCCCCC=C(N)O	23.8	23.8
C=CCCCCCC(N)=O	C=CCCCCCC(=N)O	12.7	13.1